Effects of one substituent, computed (gas phase, 298.15 K, ±0.5 kcal/mol)

**Bond dissociation enthalpy**

{"substituent": "phenyl", "molecule": "c1ccc(-c2cccnc2)cc1", "product": "[c]1ncccc1-c1ccccc1 + [H]", "bond_dissociation_enthalpy_kcal_per_mol": 106.6}
{"substituent": "isopropyl", "molecule": "CC(C)c1cccnc1", "product": "CC(C)c1[c]nccc1 + [H]", "bond_dissociation_enthalpy_kcal_per_mol": 106.3}
{"substituent": "H", "molecule": "c1ccncc1", "product": "[c]1ccccn1 + [H]", "bond_dissociation_enthalpy_kcal_per_mol": 107.3}
{"substituent": "mercapto", "molecule": "Sc1cccnc1", "product": "Sc1[c]nccc1 + [H]", "bond_dissociation_enthalpy_kcal_per_mol": 107.0}
{"substituent": "cyano", "molecule": "N#Cc1cccnc1", "product": "N#Cc1[c]nccc1 + [H]", "bond_dissociation_enthalpy_kcal_per_mol": 108.7}

{"substituent": "mercapto", "molecule": "O=C(NC(S)C1CC1)c1ccccc1", "product": "O=[C]c1ccccc1 + [NH]C(S)C1CC1", "bond_dissociation_enthalpy_kcal_per_mol": 95.0}
{"substituent": "cyclopropyl", "molecule": "O=C(NC(C1CC1)C1CC1)c1ccccc1", "product": "O=[C]c1ccccc1 + [NH]C(C1CC1)C1CC1", "bond_dissociation_enthalpy_kcal_per_mol": 97.4}
{"substituent": "fluoro", "molecule": "O=C(NC(F)C1CC1)c1ccccc1", "product": "O=[C]c1ccccc1 + [NH]C(F)C1CC1", "bond_dissociation_enthalpy_kcal_per_mol": 96.2}
{"substituent": "acetamido", "molecule": "CC(=O)NC(NC(=O)c1ccccc1)C1CC1", "product": "CC(=O)NC([NH])C1CC1 + O=[C]c1ccccc1", "bond_dissociation_enthalpy_kcal_per_mol": 96.9}
{"substituent": "ethyl", "molecule": "CCC(NC(=O)c1ccccc1)C1CC1", "product": "CCC([NH])C1CC1 + O=[C]c1ccccc1", "bond_dissociation_enthalpy_kcal_per_mol": 96.6}

**Deprotonation enthalpy**

{"substituent": "formyl", "molecule": "O=CCC(O)CC=O", "product": "O=C[CH-]C(O)CC=O", "deprotonation_enthalpy_kcal_per_mol": 347.7}
{"substituent": "carbamoyl", "molecule": "NC(=O)CC(O)CC=O", "product": "NC(=O)[CH-]C(O)CC=O", "deprotonation_enthalpy_kcal_per_mol": 360.0}
{"substituent": "cyano", "molecule": "N#CCC(O)CC=O", "product": "N#C[CH-]C(O)CC=O", "deprotonation_enthalpy_kcal_per_mol": 358.8}
{"substituent": "methoxycarbonyl", "molecule": "COC(=O)CC(O)CC=O", "product": "COC(=O)[CH-]C(O)CC=O", "deprotonation_enthalpy_kcal_per_mol": 357.7}
{"substituent": "carboxy", "molecule": "O=CCC(O)CC(=O)O", "product": "O=CCC(O)[CH-]C(=O)O", "deprotonation_enthalpy_kcal_per_mol": 353.8}